Distorted molecules: calculated positions (Å) and forces (eV/Å, ±0.009); atoms in the order of the SMILES, hydrogens last

**Cl/C=C/[C@@H]1C[C@@H]1Oc1ccccc1**

Energy above the relaxed shape: 1.513 eV

24
positions, forces
Cl 0.827 -0.344 -4.041 -0.334 0.154 -0.030
C -0.205 0.643 -3.059 -1.549 0.429 -0.373
C 0.213 1.086 -1.867 2.152 -1.042 -0.803
C -0.585 1.879 -0.998 0.244 0.810 2.583
C 0.062 3.005 -0.129 -3.382 -0.946 0.228
C -0.386 1.686 0.552 -0.478 3.270 -1.247
O 0.659 0.947 1.067 -0.567 0.625 -0.350
C 0.358 -0.353 1.177 1.037 -2.806 -0.173
C 1.410 -1.181 1.659 -1.012 1.691 -0.230
C 1.247 -2.490 1.813 -1.284 -2.753 0.323
C 0.007 -3.104 1.467 -0.987 -3.233 -0.355
C -1.050 -2.454 0.887 5.985 6.044 1.420
C -0.772 -0.987 0.728 -3.480 0.103 -0.547
H -1.262 0.882 -3.478 2.115 -0.580 0.674
H 1.262 0.827 -1.534 -1.315 0.258 -0.420
H -1.584 2.053 -1.342 -0.490 0.092 0.113
H 1.086 3.139 -0.248 1.504 0.323 -0.125
H -0.603 3.907 0.033 1.147 -1.188 -0.162
H -1.286 1.817 1.180 0.606 -0.523 -0.298
H 2.305 -0.748 1.962 1.431 0.927 0.382
H 2.013 -3.115 2.273 -0.135 0.260 -0.293
H -0.198 -4.235 1.550 1.000 1.738 0.289
H -1.936 -2.761 0.591 -3.787 -1.964 -1.202
H -1.617 -0.284 0.329 1.579 -1.687 0.593

**C/N=C(/CC(N)=O)OC**

Energy above the relaxed shape: 4.820 eV

19
positions, forces
C 1.013 -2.282 -0.658 1.531 3.326 -1.105
N 0.997 -1.059 0.373 -0.356 -5.370 -1.531
C 0.561 -0.007 -0.199 3.175 -3.364 9.335
C 0.475 0.977 0.954 -0.573 1.154 -1.518
C -1.004 0.872 1.477 1.437 2.281 -0.522
N -1.247 -0.350 2.086 -2.942 0.550 -0.165
O -1.726 1.914 1.334 1.065 -3.960 0.898
O 0.419 -0.033 -1.403 -3.250 5.597 -8.187
C -0.185 1.361 -1.808 5.155 1.761 9.966
H 1.226 -3.218 -0.314 0.677 -2.084 2.215
H 1.845 -2.090 -1.373 -0.269 0.090 0.421
H 0.208 -2.483 -1.348 -1.082 0.855 0.158
H 1.282 0.697 1.763 -1.727 0.868 -1.995
H 0.579 1.868 0.296 0.166 0.789 2.203
H -2.296 -0.385 2.277 2.099 -0.530 -0.070
H -0.720 -1.265 1.931 -0.687 2.411 -0.143
H -1.011 1.641 -1.112 0.835 -0.473 -0.367
H 0.652 2.346 -1.819 -1.892 -3.208 0.625
H -0.471 1.426 -2.663 -3.365 -0.693 -10.216